## Calculated conformers (gas phase, atoms numbered as in the SMILES, hydrogens last, ±0.004 eV)

### O=C(F)CC(=O)C(F)(F)F

conformer  shape                                                  energy above the lowest (eV)
1          O1-C2-C4-C5 2°; C2-C4-C5-O6 -92°; C4-C5-C7-F8 71°      0.000
2          O1-C2-C4-C5 -141°; C2-C4-C5-O6 -109°; C4-C5-C7-F8 69°  0.027

12
O=C(F)CC(=O)C(F)(F)F conformer 1, 0.000 eV
O -0.143 1.319 -1.835
C 0.557 0.387 -1.653
F 1.179 -0.236 -2.667
C 0.910 -0.274 -0.350
C 0.188 0.395 0.799
O 0.644 1.299 1.438
C -1.193 -0.192 1.147
F -1.014 -1.392 1.716
F -1.863 0.575 1.979
F -1.916 -0.375 0.041
H 0.668 -1.334 -0.421
H 1.983 -0.172 -0.195

12
O=C(F)CC(=O)C(F)(F)F conformer 2, 0.027 eV
O 1.664 2.041 -0.622
C 1.429 0.901 -0.441
F 2.217 0.135 0.336
C 0.310 0.083 -1.031
C -0.294 -0.900 -0.050
O -0.158 -2.088 -0.112
C -1.164 -0.271 1.058
F -2.280 0.221 0.510
F -1.493 -1.142 1.986
F -0.508 0.746 1.627
H -0.443 0.772 -1.407
H 0.720 -0.499 -1.855

### O=C(F)CC(=O)CCO

conformer  shape                                                                                                                      energy above the lowest (eV)
1          O1-C2-C4-C5 105°; C2-C4-C5-O6 -6°; C4-C5-C7-C8 176°; C5-C7-C8-O9 64°; C7-C8-O9-H16 -69°; hydrogen bond O9-H···O6 2.22 Å    0.000
2          O1-C2-C4-C5 114°; C2-C4-C5-O6 143°; C4-C5-C7-C8 -176°; C5-C7-C8-O9 63°; C7-C8-O9-H16 -71°; hydrogen bond O9-H···O6 2.24 Å  0.011
3          O1-C2-C4-C5 2°; C2-C4-C5-O6 117°; C4-C5-C7-C8 -99°; C5-C7-C8-O9 61°; C7-C8-O9-H16 -177°                                    0.033
4          O1-C2-C4-C5 6°; C2-C4-C5-O6 -129°; C4-C5-C7-C8 48°; C5-C7-C8-O9 -68°; C7-C8-O9-H16 -67°                                    0.049
5          O1-C2-C4-C5 8°; C2-C4-C5-O6 127°; C4-C5-C7-C8 -41°; C5-C7-C8-O9 -50°; C7-C8-O9-H16 -65°                                    0.051

16
O=C(F)CC(=O)CCO conformer 1, 0.000 eV
O -2.582 -2.579 0.381
C -1.437 -2.368 0.187
F -0.482 -3.109 0.777
C -0.825 -1.323 -0.694
C -0.245 -0.184 0.132
O -0.404 -0.138 1.330
C 0.516 0.869 -0.631
C 0.964 2.016 0.257
O 1.888 1.594 1.237
H -1.591 -0.925 -1.357
H -0.035 -1.763 -1.302
H 1.384 0.389 -1.091
H -0.114 1.228 -1.450
H 0.092 2.487 0.718
H 1.471 2.766 -0.346
H 1.399 1.041 1.853

16
O=C(F)CC(=O)CCO conformer 2, 0.011 eV
O -1.781 0.615 2.614
C -1.846 0.038 1.586
F -2.030 -1.302 1.561
C -1.728 0.570 0.193
C -0.496 0.048 -0.543
O -0.562 -0.197 -1.726
C 0.782 -0.077 0.245
C 1.953 -0.506 -0.621
O 2.246 0.449 -1.621
H -1.658 1.655 0.251
H -2.606 0.290 -0.385
H 0.986 0.887 0.718
H 0.620 -0.793 1.057
H 2.845 -0.596 -0.006
H 1.745 -1.483 -1.063
H 1.529 0.402 -2.260

16
O=C(F)CC(=O)CCO conformer 3, 0.033 eV
O -1.932 -1.864 -0.840
C -1.278 -1.269 -1.625
F -1.698 -1.121 -2.896
C 0.046 -0.601 -1.428
C 0.583 -0.794 -0.024
O 1.616 -1.393 0.163
C -0.171 -0.146 1.116
C 0.521 1.149 1.494
O 0.485 1.990 0.345
H 0.753 -0.997 -2.154
H -0.083 0.467 -1.615
H -0.154 -0.828 1.964
H -1.205 0.054 0.842
H 0.003 1.616 2.333
H 1.552 0.938 1.787
H 0.961 2.798 0.539

16
O=C(F)CC(=O)CCO conformer 4, 0.049 eV
O -0.787 0.913 1.955
C -0.537 1.585 1.013
F -1.243 2.704 0.771
C 0.529 1.411 -0.020
C 1.319 0.118 0.103
O 2.528 0.164 0.113
C 0.579 -1.198 0.163
C -0.499 -1.362 -0.904
O -1.603 -0.487 -0.727
H 0.038 1.452 -0.993
H 1.221 2.249 0.045
H 0.123 -1.286 1.151
H 1.326 -1.983 0.061
H -0.100 -1.135 -1.891
H -0.830 -2.402 -0.916
H -2.064 -0.741 0.076

### O=C(F)CC(=O)CO

conformer  shape                                                                                                    energy above the lowest (eV)
1          O1-C2-C4-C5 -5°; C2-C4-C5-O6 -105°; C4-C5-C7-O8 -180°; C5-C7-O8-H13 0°; hydrogen bond O8-H···O6 2.05 Å   0.000
2          O1-C2-C4-C5 15°; C2-C4-C5-O6 113°; C4-C5-C7-O8 1°; C5-C7-O8-H13 79°; hydrogen bond O8-H···O1 2.22 Å      0.008
3          O1-C2-C4-C5 -107°; C2-C4-C5-O6 10°; C4-C5-C7-O8 -176°; C5-C7-O8-H13 -3°; hydrogen bond O8-H···O6 2.06 Å  0.011
4          O1-C2-C4-C5 151°; C2-C4-C5-O6 131°; C4-C5-C7-O8 -12°; C5-C7-O8-H13 160°                                  0.083

13
O=C(F)CC(=O)CO conformer 1, 0.000 eV
O -1.928 0.122 1.207
C -1.214 -0.817 1.266
F -1.409 -1.781 2.183
C -0.020 -1.141 0.418
C 0.163 -0.141 -0.704
O -0.117 -0.422 -1.846
C 0.722 1.216 -0.361
O 0.828 2.026 -1.493
H 0.853 -1.165 1.073
H -0.153 -2.136 -0.003
H 0.070 1.673 0.390
H 1.704 1.068 0.102
H 0.501 1.498 -2.232

13
O=C(F)CC(=O)CO conformer 2, 0.008 eV
O 1.994 -0.269 0.139
C 1.506 0.776 -0.138
F 2.272 1.791 -0.564
C 0.064 1.171 -0.096
C -0.772 0.182 0.699
O -1.281 0.505 1.745
C -0.981 -1.213 0.134
O -0.345 -1.445 -1.100
H -0.028 2.158 0.350
H -0.281 1.213 -1.131
H -2.052 -1.331 -0.022
H -0.680 -1.926 0.904
H 0.584 -1.612 -0.922

13
O=C(F)CC(=O)CO conformer 3, 0.011 eV
O 2.617 1.128 -1.324
C 2.104 0.552 -0.432
F 2.564 0.661 0.828
C 0.923 -0.370 -0.483
C -0.308 0.293 0.104
O -0.340 1.467 0.385
C -1.519 -0.583 0.312
O -2.609 0.154 0.775
H 0.722 -0.628 -1.521
H 1.141 -1.285 0.068
H -1.245 -1.371 1.022
H -1.759 -1.074 -0.637
H -2.290 1.057 0.902

13
O=C(F)CC(=O)CO conformer 4, 0.083 eV
O -0.923 -0.839 -2.415
C -0.234 -0.244 -1.666
F 1.105 -0.472 -1.633
C -0.604 0.856 -0.718
C 0.260 0.925 0.528
O 0.749 1.960 0.907
C 0.478 -0.360 1.300
O -0.425 -1.336 0.820
H -0.504 1.809 -1.237
H -1.647 0.710 -0.443
H 1.519 -0.653 1.144
H 0.331 -0.146 2.359
H -0.105 -2.208 1.054

### O=C(F)CC(=O)c1ccc([N+](=O)[O-])cc1

conformer  shape                                                                      energy above the lowest (eV)
1          O1-C2-C4-C5 1°; C2-C4-C5-O6 109°; C4-C5-C7-C8 -2°; C9-C10-N11-O12 -179°    0.000
2          O1-C2-C4-C5 119°; C2-C4-C5-O6 115°; C4-C5-C7-C8 175°; C9-C10-N11-O12 179°  0.002
3          O1-C2-C4-C5 -105°; C2-C4-C5-O6 3°; C4-C5-C7-C8 179°; C9-C10-N11-O12 -1°    0.003

### O=C(O)C(=O)CC(=O)C(F)F

conformer  shape                                                                                                                        energy above the lowest (eV)
1          O1-C2-O3-H12 179°; O1-C2-C4-O5 -176°; C2-C4-C6-C7 69°; C4-C6-C7-O8 13°; C6-C7-C9-F10 56°; hydrogen bond O3-H···O5 2.06 Å     0.000
2          O1-C2-O3-H12 -180°; O1-C2-C4-O5 -178°; C2-C4-C6-C7 56°; C4-C6-C7-O8 48°; C6-C7-C9-F10 -159°; hydrogen bond O3-H···O5 2.07 Å  0.017
3          O1-C2-O3-H12 -179°; O1-C2-C4-O5 178°; C2-C4-C6-C7 29°; C4-C6-C7-O8 -131°; C6-C7-C9-F10 -12°; hydrogen bond O3-H···O5 2.05 Å  0.019
4          O1-C2-O3-H12 -180°; O1-C2-C4-O5 -180°; C2-C4-C6-C7 175°; C4-C6-C7-O8 93°; C6-C7-C9-F10 41°; hydrogen bond O3-H···O5 2.05 Å   0.041
5          O1-C2-O3-H12 -1°; O1-C2-C4-O5 -166°; C2-C4-C6-C7 66°; C4-C6-C7-O8 8°; C6-C7-C9-F10 56°                                       0.085

15
O=C(O)C(=O)CC(=O)C(F)F conformer 1, 0.000 eV
O 1.018 -1.545 1.351
C 1.574 -0.484 1.336
O 2.466 -0.085 2.235
C 1.325 0.551 0.231
O 1.971 1.571 0.224
C 0.271 0.197 -0.777
C -1.089 0.213 -0.117
O -1.297 0.686 0.971
C -2.241 -0.377 -0.928
F -1.937 -1.641 -1.291
F -2.380 0.353 -2.062
H 2.759 0.800 1.969
H 0.451 -0.797 -1.186
H 0.280 0.924 -1.589
H -3.172 -0.366 -0.368

15
O=C(O)C(=O)CC(=O)C(F)F conformer 2, 0.017 eV
O -1.413 1.210 0.341
C -0.667 1.179 1.282
O -0.671 2.053 2.275
C 0.388 0.073 1.434
O 1.095 0.070 2.412
C 0.417 -0.932 0.319
C 0.613 -0.203 -1.000
O 1.463 0.635 -1.141
C -0.343 -0.563 -2.139
F 0.190 -0.214 -3.317
F -0.531 -1.911 -2.138
H 0.034 1.786 2.888
H 1.248 -1.617 0.477
H -0.517 -1.493 0.317
H -1.307 -0.074 -2.010

15
O=C(O)C(=O)CC(=O)C(F)F conformer 3, 0.019 eV
O 0.199 1.670 -0.848
C 1.152 0.939 -0.846
O 2.176 1.036 -1.678
C 1.281 -0.221 0.150
O 2.247 -0.941 0.070
C 0.218 -0.353 1.209
C -1.162 0.167 0.861
O -1.789 0.902 1.576
C -1.830 -0.380 -0.404
F -0.923 -1.063 -1.154
F -2.782 -1.262 -0.031
H 2.784 0.310 -1.460
H 0.549 0.198 2.091
H 0.155 -1.410 1.470
H -2.274 0.408 -1.005

15
O=C(O)C(=O)CC(=O)C(F)F conformer 4, 0.041 eV
O 1.331 -2.634 0.264
C 0.379 -2.199 0.846
O -0.424 -2.916 1.623
C -0.030 -0.721 0.761
O -1.000 -0.346 1.376
C 0.848 0.160 -0.086
C 0.265 1.548 -0.191
O 0.557 2.453 0.547
C -0.731 1.783 -1.325
F -1.554 0.715 -1.442
F -0.025 1.879 -2.479
H -1.106 -2.313 1.961
H 1.830 0.214 0.385
H 0.975 -0.309 -1.062
H -1.314 2.687 -1.177

### O=C(O)C(=O)CC(=O)c1cccs1

conformer  shape                                                                                                                       energy above the lowest (eV)
1          O1-C2-O3-H14 178°; O1-C2-C4-O5 -172°; C2-C4-C6-C7 70°; C4-C6-C7-O8 13°; C6-C7-C9-C10 -177°; hydrogen bond O3-H···O5 2.06 Å  0.000
2          O1-C2-O3-H14 -179°; O1-C2-C4-O5 177°; C2-C4-C6-C7 176°; C4-C6-C7-O8 100°; C6-C7-C9-C10 -4°; hydrogen bond O3-H···O5 2.03 Å  0.034
3          O1-C2-O3-H14 -180°; O1-C2-C4-O5 180°; C2-C4-C6-C7 52°; C4-C6-C7-O8 -133°; C6-C7-C9-C10 10°; hydrogen bond O3-H···O5 2.04 Å  0.056
4          O1-C2-O3-H14 -2°; O1-C2-C4-O5 -155°; C2-C4-C6-C7 65°; C4-C6-C7-O8 6°; C6-C7-C9-C10 1°                                       0.060
5          O1-C2-O3-H14 -180°; O1-C2-C4-O5 180°; C2-C4-C6-C7 178°; C4-C6-C7-O8 98°; C6-C7-C9-C10 175°; hydrogen bond O3-H···O5 2.04 Å  0.062

19
O=C(O)C(=O)CC(=O)c1cccs1 conformer 1, 0.000 eV
O -0.414 -2.799 -0.981
C -1.427 -2.356 -1.444
O -2.070 -2.877 -2.483
C -2.133 -1.130 -0.850
O -3.224 -0.823 -1.270
C -1.390 -0.401 0.230
C -0.193 0.295 -0.401
O -0.117 0.400 -1.609
C 0.832 0.855 0.486
C 1.939 1.561 0.079
C 2.739 1.985 1.163
C 2.225 1.595 2.373
S 0.777 0.714 2.199
H -2.865 -2.335 -2.618
H -2.047 0.341 0.682
H -1.055 -1.103 0.993
H 2.144 1.749 -0.963
H 3.652 2.549 1.061
H 2.627 1.780 3.354

19
O=C(O)C(=O)CC(=O)c1cccs1 conformer 2, 0.034 eV
O 2.630 0.475 2.616
C 2.558 1.022 1.552
O 3.114 2.195 1.269
C 1.786 0.424 0.364
O 1.724 1.063 -0.661
C 1.174 -0.930 0.582
C 0.367 -1.378 -0.620
O 0.837 -2.160 -1.421
C -0.975 -0.816 -0.779
C -1.672 0.026 0.058
C -2.944 0.368 -0.455
C -3.180 -0.222 -1.670
S -1.877 -1.188 -2.192
H 2.885 2.396 0.346
H 1.986 -1.640 0.745
H 0.590 -0.901 1.502
H -1.290 0.383 1.002
H -3.649 1.015 0.043
H -4.062 -0.133 -2.282

19
O=C(O)C(=O)CC(=O)c1cccs1 conformer 3, 0.056 eV
O 0.360 0.493 2.633
C -0.757 0.300 2.249
O -1.639 -0.489 2.855
C -1.314 0.959 0.978
O -2.455 0.710 0.656
C -0.404 1.895 0.237
C 0.970 1.324 -0.111
O 1.977 1.963 0.101
C 1.010 0.003 -0.749
C -0.023 -0.753 -1.259
C 0.428 -1.969 -1.824
C 1.788 -2.105 -1.726
S 2.527 -0.772 -0.965
H -2.452 -0.456 2.325
H -0.916 2.210 -0.671
H -0.214 2.765 0.866
H -1.057 -0.443 -1.250
H -0.217 -2.703 -2.280
H 2.389 -2.932 -2.064

19
O=C(O)C(=O)CC(=O)c1cccs1 conformer 4, 0.060 eV
O 2.282 -1.955 -0.373
C 2.447 -1.706 0.793
O 2.956 -2.542 1.693
C 2.123 -0.331 1.379
O 2.667 0.070 2.374
C 1.131 0.469 0.574
C -0.210 -0.243 0.576
O -0.381 -1.234 1.261
C -1.274 0.318 -0.256
C -1.237 1.417 -1.082
C -2.472 1.649 -1.730
C -3.415 0.719 -1.378
S -2.820 -0.432 -0.271
H 3.134 -3.372 1.233
H 1.033 1.457 1.019
H 1.485 0.571 -0.453
H -0.358 2.030 -1.217
H -2.656 2.457 -2.420
H -4.434 0.657 -1.721